Geometry and vibrations of Nc1ccc(CC=S)cc1, C8H9NS, computed (isolated molecules, Å, at the energy minimum):

Frequencies (harmonic, cm-1): 29, 44, 111, 218, 258, 280, 351, 385, 408, 417, 488, 537, 621, 651, 732, 742, 813, 830, 840, 855, 924, 951, 973, 1005, 1034, 1092, 1143, 1156, 1183, 1199, 1226, 1291, 1308, 1340, 1358, 1397, 1472, 1475, 1558, 1634, 1657, 1675, 3037, 3088, 3110, 3167, 3168, 3183, 3185, 3568, 3671
Zero-point energy: 399.8 kJ/mol
Entropy at 298.15 K (vibrations below 60 cm^-1 counted as 60): 405.8 J/(mol K)
Rotational constants (GHz): 3.343, 0.512, 0.467

19
Nc1ccc(CC=S)cc1
C -1.7764 0.7602 -0.5369
C 0.6351 0.6760 -0.6717
H 2.6187 -1.2555 -0.6581
C 1.9715 -1.2659 0.2174
H 2.1198 -0.5979 2.2978
H -2.6956 -0.9564 0.3670
C 2.6701 -0.5897 1.3576
H -3.7462 1.1404 -0.2281
H -0.5548 2.3036 -1.3977
H -0.5701 -2.1183 0.7884
C 0.6559 -0.5779 -0.0606
C -1.7617 -0.4913 0.0790
H 1.7806 -2.3057 0.4948
S 4.1002 0.1566 1.2763
C -0.5588 -1.1452 0.3138
H 1.5683 1.1424 -0.9615
N -2.9838 1.3948 -0.8332
C -0.5598 1.3362 -0.9122
H -2.9129 2.3936 -0.9323